Deprotonation enthalpies, calculated (isolated molecules, 298.15 K, from a machine-learned potential, ±2 kJ/mol)

C=CCNC(C(=O)O)c1ccncc1:

| ion formed | atom | deprotonation enthalpy (kJ/mol) |
| --- | --- | --- |
| C=CCNC(C(=O)[O-])c1ccncc1 | O | 1381 |
| C=CCN[C-](C(=O)O)c1ccncc1 | C | 1426 |

O=C1CC([N+](=O)[O-])CN1c1ccccc1:

| ion formed | atom | deprotonation enthalpy (kJ/mol) |
| --- | --- | --- |
| O=C1C[C-]([N+](=O)[O-])CN1c1ccccc1 | C | 1424 |
| O=C1[CH-]C([N+](=O)[O-])CN1c1ccccc1 | C | 1452 |

CSCC(=O)OCS(C)(=O)=O:

| ion formed | atom | deprotonation enthalpy (kJ/mol) |
| --- | --- | --- |
| CS[CH-]C(=O)OCS(C)(=O)=O | C | 1437 |
| [CH2-]S(=O)(=O)COC(=O)CSC | C | 1501 |
| CSCC(=O)O[CH-]S(C)(=O)=O | C | 1505 |

CSc1ccccc1OC(C)=O:

| ion formed | atom | deprotonation enthalpy (kJ/mol) |
| --- | --- | --- |
| [CH2-]C(=O)Oc1ccccc1SC | C | 1505 |